Enthalpies of isomers, calculated (isolated molecules, 298.15 K):

**C12H14FN3O5S (±1.3 kJ/mol)**

isomer                                               relative enthalpy (kJ/mol)
NC(=O)S[C@@]1(C(=O)OCC(=O)Oc2ncc[nH]2)CC[C@@H](F)C1  0
NC(=O)S[C@@]1(C(=O)OCC(=O)Oc2ncc[nH]2)CC[C@H](F)C1   2

**C9H13ClO2 (±2 kJ/mol)**

isomer                           relative enthalpy (kJ/mol)
O=C(O)C[C@@H]1C=CCC[C@H]1CCl     0
CC(=O)C[C@@H]1CC[C@@H](CCl)C1=O  15
COCCC[C@@H](Cl)c1ccco1           151

**C11H16F2N4O3S (±1.3 kJ/mol)**

isomer                                                    relative enthalpy (kJ/mol)
C[C@@H]1CC[C@@H](N(C(=O)c2nnsn2)[C@H](O)CO)[C@@H]1C(F)F   0
C[C@@H]1CC[C@@H](N(C(=O)c2nnsn2)[C@@H](O)CO)[C@@H]1C(F)F  5
C[C@@H]1CC[C@@H](N(C(=O)c2nnsn2)[C@@H](O)CO)[C@H]1C(F)F   5
C[C@@H]1CC[C@@H](N(C(=O)c2nnsn2)[C@H](O)CO)[C@H]1C(F)F    9

**C6H8O2 (±0.8 kJ/mol)**

isomer            relative enthalpy (kJ/mol)
CC(=O)/C=C/C=C/O  0
CC(=O)/C=C/C=C\O  2
CC(=O)/C=C\C=C\O  2
CC(=O)/C=C\C=C/O  3